**Electron affinities of radicals, computed (isolated molecules, 298.15 K, ±2 kJ/mol)**

| radical | anion | electron affinity (kJ/mol) |
| --- | --- | --- |
| COC(=O)[CH]NCC1CC1 | COC(=O)[CH-]NCC1CC1 | 94 |
| COC(=O)[CH]NCN | COC(=O)[CH-]NCN | 105 |
| COC(=O)CNC[NH] | COC(=O)CNC[NH-] | 117 |
| COC(=O)C[N]CC1CC1 | COC(=O)C[N-]CC1CC1 | 118 |
| COC(=O)[CH]NCC(C)=O | COC(=O)[CH-]NCC(C)=O | 118 |
| COC(=O)CN[CH]C(N)=O | COC(=O)CN[CH-]C(N)=O | 120 |
| COC(=O)[CH]NCF | COC(=O)[CH-]NCF | 121 |
| COC(=O)C[N]CN | COC(=O)C[N-]CN | 125 |
| COC(=O)CN[CH]C(C)=O | COC(=O)CN[CH-]C(C)=O | 131 |
| COC(=O)CN[CH]C=O | COC(=O)CN[CH-]C=O | 133 |
| COC(=O)[CH]NCC=O | COC(=O)[CH-]NCC=O | 133 |
| COC(=O)[CH]NCC(N)=O | COC(=O)[CH-]NCC(N)=O | 138 |
| COC(=O)C[N]CC(C)=O | COC(=O)C[N-]CC(C)=O | 148 |
| COC(=O)[CH]NCCO | COC(=O)[CH-]NCCO | 150 |
| COC(=O)C[N]CCO | COC(=O)C[N-]CCO | 154 |
| COC(=O)C[N]CC=O | COC(=O)C[N-]CC=O | 158 |
| COC(=O)C[N]CC(N)=O | COC(=O)C[N-]CC(N)=O | 167 |
| [CH2]C(=O)CNCC(=O)OC | [CH2-]C(=O)CNCC(=O)OC | 204 |
| COC(=O)CNCC[O] | COC(=O)CNCC[O-] | 219 |
| COC(=O)CNCC([NH])=O | COC(=O)CNCC([NH-])=O | 304 |